Geometry and vibrations, calculated (gas phase, Å, at the energy minimum)

**CC(C)N1C[C@@H]2CCC[C@@](C(C)C)(P(C)C)[C@@H]2C1, C16H32NP**

50
CC(C)N1C[C@@H]2CCC[C@@](C(C)C)(P(C)C)[C@@H]2C1
C -2.757 3.246 -2.001
C -2.129 2.770 -0.699
C -1.446 3.938 -0.003
N -1.174 1.705 -0.969
C -1.764 0.512 -1.604
C -1.107 -0.695 -0.925
C -2.030 -1.276 0.143
C -1.314 -2.292 1.013
C -0.063 -1.700 1.659
C 0.916 -0.962 0.719
C 1.813 -0.041 1.611
C 2.894 0.702 0.827
C 2.466 -0.747 2.800
P 2.104 -2.214 -0.072
C 2.456 -1.537 -1.749
C 1.111 -3.657 -0.639
C 0.158 -0.084 -0.301
C -0.389 1.262 0.179
H -3.471 4.045 -1.803
H -1.979 3.629 -2.663
H -3.283 2.446 -2.518
H -2.933 2.393 -0.039
H -0.605 4.284 -0.604
H -1.078 3.669 0.986
H -2.150 4.762 0.115
H -2.851 0.476 -1.454
H -1.583 0.533 -2.680
H -0.859 -1.474 -1.650
H -2.411 -0.462 0.768
H -2.901 -1.725 -0.339
H -1.068 -3.165 0.413
H -1.979 -2.641 1.806
H -0.389 -0.979 2.418
H 0.472 -2.482 2.202
H 1.129 0.705 2.029
H 3.369 1.446 1.467
H 3.674 0.012 0.499
H 2.500 1.217 -0.048
H 3.062 -0.026 3.361
H 3.128 -1.546 2.469
H 1.733 -1.168 3.486
H 1.561 -1.419 -2.361
H 2.978 -0.584 -1.690
H 3.118 -2.250 -2.242
H 0.281 -3.405 -1.298
H 0.746 -4.238 0.206
H 1.809 -4.289 -1.190
H 0.832 0.171 -1.121
H 0.398 1.983 0.390
H -0.994 1.151 1.094

Vibrational wavenumbers, cm⁻¹: 35, 67, 78, 87, 121, 139, 153, 187, 198, 203, 222, 227, 236, 250, 257, 270, 276, 288, 295, 304, 319, 324, 334, 344, 358, 392, 415, 437, 463, 469, 472, 503, 541, 604, 653, 689, 714, 719, 813, 826, 830, 831, 868, 877, 905, 908, 916, 918, 927, 930, 936, 965, 966, 974, 980, 1003, 1012, 1039, 1062, 1080, 1089, 1110, 1121, 1124, 1144, 1167, 1181, 1190, 1198, 1210, 1216, 1225, 1240, 1252, 1264, 1298, 1308, 1314, 1328, 1331, 1341, 1346, 1351, 1365, 1367, 1370, 1379, 1385, 1393, 1403, 1405, 1407, 1409, 1418, 1419, 1471, 1472, 1480, 1486, 1487, 1491, 1494, 1498, 1500, 1503, 1506, 1510, 1516, 1521, 1522, 1526, 1536, 2884, 2928, 2978, 2994, 3016, 3022, 3027, 3030, 3030, 3036, 3039, 3039, 3040, 3047, 3053, 3054, 3067, 3071, 3098, 3099, 3106, 3107, 3108, 3112, 3114, 3118, 3123, 3124, 3125, 3128, 3135, 3139
Zero-point energy: 288.5 kcal/mol
Entropy at 298.15 K (vibrations below 60 cm^-1 counted as 60): 595.4 J/(mol K)
Rotational constants (GHz): 0.585, 0.259, 0.233

**CN(C)[C@@H]1CC[C@H]2CC(C)(C)CS[C@]2(C(F)F)CCS1, C15H27F2NS2**

47
CN(C)[C@@H]1CC[C@H]2CC(C)(C)CS[C@]2(C(F)F)CCS1
C 0.723 5.044 0.151
N 0.345 3.879 0.933
C 1.332 3.610 1.966
C 0.005 2.744 0.117
C -0.769 1.684 0.887
C -1.302 0.578 -0.025
C -0.362 -0.648 -0.141
C -0.925 -1.718 0.809
C -0.149 -3.024 0.967
C 1.234 -2.789 1.566
C -0.941 -3.946 1.894
C -0.064 -3.699 -0.400
S 0.814 -2.711 -1.624
C -0.083 -1.106 -1.591
C -1.308 -1.298 -2.482
F -1.869 -0.109 -2.861
F -2.291 -1.992 -1.848
C 0.915 -0.194 -2.348
C 0.798 1.330 -2.266
S 1.504 2.050 -0.749
H 0.812 5.901 0.818
H 1.674 4.909 -0.378
H -0.053 5.258 -0.581
H 2.326 3.392 1.552
H 1.021 2.772 2.583
H 1.416 4.488 2.605
H -0.632 3.110 -0.691
H -1.597 2.204 1.374
H -0.150 1.250 1.676
H -1.537 1.007 -0.994
H -2.258 0.226 0.367
H 0.619 -0.351 0.235
H -1.004 -1.244 1.794
H -1.944 -1.959 0.502
H 1.753 -3.739 1.708
H 1.855 -2.162 0.930
H 1.142 -2.308 2.541
H -1.052 -3.493 2.880
H -1.938 -4.140 1.495
H -0.430 -4.902 2.018
H -1.063 -3.943 -0.762
H 0.512 -4.625 -0.341
H -1.049 -1.836 -3.393
H 1.916 -0.456 -2.003
H 0.877 -0.475 -3.405
H -0.218 1.692 -2.403
H 1.392 1.740 -3.082

Vibrational wavenumbers, cm⁻¹: 38, 49, 69, 84, 101, 122, 142, 160, 165, 189, 198, 218, 221, 231, 234, 242, 255, 269, 279, 285, 293, 314, 344, 350, 361, 395, 408, 417, 422, 443, 458, 468, 476, 503, 542, 567, 594, 662, 687, 755, 780, 792, 829, 842, 872, 889, 902, 911, 926, 948, 959, 962, 1002, 1018, 1034, 1048, 1062, 1069, 1075, 1077, 1091, 1108, 1119, 1128, 1137, 1154, 1174, 1182, 1185, 1190, 1207, 1216, 1230, 1265, 1282, 1294, 1302, 1313, 1320, 1324, 1337, 1360, 1364, 1365, 1383, 1390, 1393, 1398, 1404, 1404, 1420, 1433, 1444, 1464, 1472, 1474, 1482, 1484, 1488, 1490, 1493, 1501, 1503, 1508, 1509, 1519, 1523, 1525, 2970, 2987, 3009, 3018, 3022, 3029, 3031, 3042, 3043, 3052, 3058, 3064, 3075, 3076, 3080, 3082, 3089, 3096, 3097, 3102, 3103, 3104, 3121, 3125, 3129, 3139, 3149
Zero-point energy: 256.8 kcal/mol
Entropy at 298.15 K (vibrations below 60 cm^-1 counted as 60): 622.6 J/(mol K)
Rotational constants (GHz): 0.456, 0.194, 0.170

**C[C@@H](CS(=O)(=O)Nc1ccccc1)c1ncccn1, C13H15N3O2S**

34
C[C@@H](CS(=O)(=O)Nc1ccccc1)c1ncccn1
C 0.305 1.467 2.458
C 0.079 0.437 1.355
C 1.417 -0.220 0.999
S 1.308 -1.532 -0.204
O 2.608 -1.701 -0.764
O 0.616 -2.628 0.392
N 0.292 -0.973 -1.370
C 0.560 0.210 -2.108
C 1.798 0.442 -2.706
C 1.993 1.607 -3.438
C 0.967 2.531 -3.602
C -0.271 2.285 -3.018
C -0.474 1.134 -2.267
C -0.953 -0.589 1.752
N -0.837 -1.131 2.965
C -1.723 -2.074 3.280
C -2.724 -2.474 2.407
C -2.762 -1.837 1.179
N -1.883 -0.892 0.838
H -0.620 1.994 2.685
H 0.653 0.981 3.366
H 1.047 2.200 2.140
H -0.301 0.941 0.466
H 1.874 -0.684 1.874
H 2.103 0.520 0.588
H -0.662 -1.026 -1.020
H 2.589 -0.283 -2.596
H 2.956 1.783 -3.897
H 1.128 3.428 -4.181
H -1.080 2.991 -3.140
H -1.433 0.945 -1.801
H -1.623 -2.520 4.261
H -3.435 -3.240 2.671
H -3.511 -2.088 0.438

Vibrational wavenumbers, cm⁻¹: 28, 42, 50, 60, 74, 120, 153, 158, 213, 218, 234, 250, 266, 297, 322, 360, 384, 406, 415, 469, 512, 529, 545, 576, 596, 612, 626, 643, 694, 709, 769, 780, 802, 816, 824, 852, 857, 903, 922, 935, 954, 988, 1005, 1005, 1009, 1012, 1018, 1036, 1052, 1090, 1097, 1106, 1119, 1137, 1173, 1181, 1196, 1203, 1211, 1252, 1265, 1288, 1311, 1320, 1353, 1368, 1387, 1401, 1412, 1442, 1458, 1469, 1476, 1499, 1514, 1523, 1534, 1616, 1626, 1642, 1652, 3045, 3059, 3086, 3121, 3126, 3139, 3169, 3179, 3182, 3187, 3196, 3210, 3224, 3232, 3460
Zero-point energy: 170.2 kcal/mol
Entropy at 298.15 K (vibrations below 60 cm^-1 counted as 60): 548.6 J/(mol K)
Rotational constants (GHz): 0.648, 0.243, 0.224

**NC(=O)c1ccc2ccccc2n1, C10H8N2O**

21
NC(=O)c1ccc2ccccc2n1
N 1.806 -0.691 3.145
C 1.418 -1.641 2.272
O 1.615 -2.835 2.417
C 0.699 -1.109 1.058
C 0.269 -2.034 0.081
C -0.384 -1.557 -1.021
C -0.608 -0.167 -1.148
C -1.277 0.408 -2.255
C -1.464 1.764 -2.324
C -0.991 2.603 -1.289
C -0.342 2.074 -0.205
C -0.136 0.677 -0.111
N 0.515 0.190 0.981
H 1.590 0.269 2.947
H 2.280 -0.966 3.983
H 0.470 -3.082 0.239
H -0.733 -2.225 -1.798
H -1.636 -0.241 -3.043
H -1.974 2.198 -3.171
H -1.146 3.671 -1.358
H 0.027 2.696 0.597

Vibrational wavenumbers, cm⁻¹: 58, 89, 170, 176, 245, 281, 336, 362, 404, 484, 496, 501, 532, 586, 617, 627, 664, 692, 747, 785, 788, 811, 865, 890, 891, 968, 977, 1002, 1008, 1035, 1098, 1123, 1157, 1163, 1187, 1230, 1279, 1330, 1377, 1401, 1413, 1466, 1503, 1547, 1598, 1611, 1641, 1667, 1764, 3179, 3185, 3191, 3204, 3213, 3230, 3600, 3750
Zero-point energy: 101.8 kcal/mol
Entropy at 298.15 K (vibrations below 60 cm^-1 counted as 60): 412.8 J/(mol K)
Rotational constants (GHz): 2.181, 0.516, 0.417

**CCc1cccc(C(C)=O)c1, C10H12O**

23
CCc1cccc(C(C)=O)c1
C -0.226 0.022 3.377
C -0.067 -1.150 2.409
C 0.319 -0.682 1.033
C 1.662 -0.528 0.683
C 2.022 -0.043 -0.569
C 1.041 0.295 -1.493
C -0.305 0.144 -1.161
C -1.402 0.484 -2.119
C -1.031 1.040 -3.470
O -2.565 0.318 -1.812
C -0.653 -0.343 0.099
H -0.998 0.705 3.025
H 0.705 0.583 3.456
H -0.503 -0.324 4.371
H -1.003 -1.707 2.352
H 0.692 -1.837 2.786
H 2.431 -0.792 1.397
H 3.066 0.068 -0.825
H 1.329 0.669 -2.465
H -0.414 0.329 -4.020
H -1.941 1.241 -4.026
H -0.456 1.960 -3.361
H -1.704 -0.451 0.332

Vibrational wavenumbers, cm⁻¹: 28, 46, 123, 159, 175, 177, 236, 304, 334, 387, 418, 469, 511, 556, 595, 643, 708, 713, 792, 806, 854, 929, 942, 973, 997, 999, 1018, 1047, 1073, 1093, 1100, 1128, 1189, 1218, 1273, 1302, 1330, 1346, 1362, 1393, 1413, 1476, 1478, 1488, 1496, 1505, 1514, 1522, 1634, 1652, 1745, 3038, 3046, 3047, 3087, 3118, 3119, 3121, 3166, 3171, 3189, 3192, 3208
Zero-point energy: 121.8 kcal/mol
Entropy at 298.15 K (vibrations below 60 cm^-1 counted as 60): 427.4 J/(mol K)
Rotational constants (GHz): 2.013, 0.702, 0.548